Calculated reaction thermochemistry (isolated molecules, 298.15 K, machine-learned potential, ±0.6 kcal/mol)

reaction: type, heat of reaction (kcal/mol)
- CC(=O)NC1CCCC1Br = CC(=O)NC1=CCCC1 + Br (hydrogen bromide): reverse of the addition of hydrogen bromide to the C=C bond, 15.0
- FC(F)(F)OC1(Cl)C=CC=C1 + Cl (hydrogen chloride) = FC(F)(F)OC1C=CC=C1 + ClCl (chlorine): reverse of the chlorination of a saturated carbon, 26.0
- CC (ethane) + O=CCC(OC=O)c1ccco1 = CC(=O)OC(CC=O)c1ccco1 + C (methane): reverse of the exchange of groups with methane, -10.2
- CC(C)C=O + COC (dimethyl ether) = COCC(C)C=O + C (methane): reverse of the exchange of groups with methane, -5.2
- COCN + Cc1ccccc1C(N)=O = COC(N)c1ccccc1C(N)=O + C (methane): reverse of the exchange of groups with methane, -8.2
- C#CC (propyne) + CC=O (acetaldehyde) = C#CC(C)=O (acetylacetylene) + C (methane): reverse of the exchange of groups with methane, -3.9